Calculated conformers (isolated molecules, atoms numbered as in the SMILES, hydrogens last, machine-learned potential, ±0.004 eV)

CP(C)/C=C\c1ccccc1:

| conformer | shape | relative energy (eV) |
| --- | --- | --- |
| 1 | C1-P2-C4-C5 161°; C4-C5-C6-C7 29° | 0.000 |
| 2 | C1-P2-C4-C5 -58°; C4-C5-C6-C7 150° | 0.001 |
| 3 | C1-P2-C4-C5 -146°; C4-C5-C6-C7 -34° | 0.026 |

CCN(C=O)CS:

| conformer | shape | relative energy (eV) |
| --- | --- | --- |
| 1 | C1-C2-N3-C4 -121°; C2-N3-C4-O5 -168°; C2-N3-C6-S7 82°; N3-C6-S7-H16 70° | 0.000 |
| 2 | C1-C2-N3-C4 -105°; C2-N3-C4-O5 174°; C2-N3-C6-S7 -97°; N3-C6-S7-H16 -69° | 0.019 |
| 3 | C1-C2-N3-C4 76°; C2-N3-C4-O5 1°; C2-N3-C6-S7 67°; N3-C6-S7-H16 65° | 0.073 |
| 4 | C1-C2-N3-C4 -102°; C2-N3-C4-O5 3°; C2-N3-C6-S7 72°; N3-C6-S7-H16 -84° | 0.085 |
| 5 | C1-C2-N3-C4 -89°; C2-N3-C4-O5 0°; C2-N3-C6-S7 76°; N3-C6-S7-H16 -156° | 0.116 |

O=C(Nc1nnc[nH]1)[C@@H](NOC(F)(F)F)[C@@H]1C[C@@]1(O)B(O)O:

| conformer | shape | relative energy (eV) |
| --- | --- | --- |
| 1 | O1-C2-N3-C4 1°; C2-N3-C4-N5 179°; O1-C2-C9-N10 158°; C2-C9-N10-O11 63°; C9-N10-O11-C12 131°; hydrogen bond N3-H···O11 2.01 Å; hydrogen bond N8-H···O1 2.08 Å; hydrogen bond O19-H···O1 1.95 Å | 0.000 |
| 2 | O1-C2-N3-C4 -2°; C2-N3-C4-N5 -179°; O1-C2-C9-N10 6°; C2-C9-N10-O11 -150°; C9-N10-O11-C12 -133°; hydrogen bond N3-H···O19 1.87 Å; hydrogen bond N8-H···O1 2.08 Å; hydrogen bond O19-H···O22 2.25 Å | 0.066 |
| 3 | O1-C2-N3-C4 0°; C2-N3-C4-N5 178°; O1-C2-C9-N10 166°; C2-C9-N10-O11 -84°; C9-N10-O11-C12 151°; hydrogen bond N8-H···O1 2.08 Å; hydrogen bond O19-H···O1 2.12 Å | 0.107 |
| 4 | O1-C2-N3-C4 3°; C2-N3-C4-N5 174°; O1-C2-C9-N10 71°; C2-C9-N10-O11 76°; C9-N10-O11-C12 -129°; hydrogen bond N8-H···O1 2.08 Å; hydrogen bond O19-H···O22 2.22 Å | 0.310 |

O=C(Nc1nnc[nH]1)[C@@H](NOC(F)(F)F)[C@@H]1C[C@]1(O)B(O)O:

| conformer | shape | relative energy (eV) |
| --- | --- | --- |
| 1 | O1-C2-N3-C4 1°; C2-N3-C4-N5 176°; O1-C2-C9-N10 41°; C2-C9-N10-O11 61°; C9-N10-O11-C12 133°; hydrogen bond N8-H···O1 2.06 Å; hydrogen bond O19-H···O21 2.21 Å | 0.000 |
| 2 | O1-C2-N3-C4 10°; C2-N3-C4-N5 169°; O1-C2-C9-N10 -178°; C2-C9-N10-O11 -133°; C9-N10-O11-C12 120°; hydrogen bond N8-H···O1 2.08 Å; hydrogen bond O22-H···O19 2.25 Å | 0.040 |
| 3 | O1-C2-N3-C4 3°; C2-N3-C4-N5 176°; O1-C2-C9-N10 -151°; C2-C9-N10-O11 -167°; C9-N10-O11-C12 121°; hydrogen bond N8-H···O1 2.08 Å | 0.109 |
| 4 | O1-C2-N3-C4 2°; C2-N3-C4-N5 179°; O1-C2-C9-N10 -67°; C2-C9-N10-O11 -80°; C9-N10-O11-C12 128°; hydrogen bond N8-H···O1 2.07 Å | 0.228 |

O=C(Nc1nnc[nH]1)[C@@H](NOC(F)(F)F)[C@H]1C[C@@]1(O)B(O)O:

| conformer | shape | relative energy (eV) |
| --- | --- | --- |
| 1 | O1-C2-N3-C4 2°; C2-N3-C4-N5 176°; O1-C2-C9-N10 -155°; C2-C9-N10-O11 -166°; C9-N10-O11-C12 120°; hydrogen bond N8-H···O1 2.09 Å; hydrogen bond N10-H···O21 2.04 Å; hydrogen bond O22-H···O19 2.27 Å | 0.000 |
| 2 | O1-C2-N3-C4 -2°; C2-N3-C4-N5 -178°; O1-C2-C9-N10 -41°; C2-C9-N10-O11 -59°; C9-N10-O11-C12 -123°; hydrogen bond N8-H···O1 2.09 Å | 0.039 |
| 3 | O1-C2-N3-C4 -2°; C2-N3-C4-N5 -178°; O1-C2-C9-N10 -44°; C2-C9-N10-O11 -53°; C9-N10-O11-C12 -126°; hydrogen bond N8-H···O1 2.09 Å | 0.346 |
| 4 | O1-C2-N3-C4 -17°; C2-N3-C4-N5 -154°; O1-C2-C9-N10 -3°; C2-C9-N10-O11 -150°; C9-N10-O11-C12 -134°; hydrogen bond N8-H···O1 2.10 Å; hydrogen bond O21-H···N5 2.14 Å | 0.360 |
| 5 | O1-C2-N3-C4 -4°; C2-N3-C4-N5 -175°; O1-C2-C9-N10 135°; C2-C9-N10-O11 -63°; C9-N10-O11-C12 146°; hydrogen bond N3-H···O22 1.93 Å; hydrogen bond N8-H···O1 2.07 Å | 0.368 |

O=C(Nc1nnc[nH]1)[C@@H](NOC(F)(F)F)[C@H]1C[C@]1(O)B(O)O:

| conformer | shape | relative energy (eV) |
| --- | --- | --- |
| 1 | O1-C2-N3-C4 -3°; C2-N3-C4-N5 -174°; O1-C2-C9-N10 -30°; C2-C9-N10-O11 171°; C9-N10-O11-C12 119°; hydrogen bond N3-H···O19 2.01 Å; hydrogen bond N8-H···O1 2.07 Å; hydrogen bond O19-H···O22 2.19 Å | 0.000 |
| 2 | O1-C2-N3-C4 0°; C2-N3-C4-N5 178°; O1-C2-C9-N10 -155°; C2-C9-N10-O11 -165°; C9-N10-O11-C12 123°; hydrogen bond N8-H···O1 2.09 Å; hydrogen bond O19-H···O11 2.12 Å; hydrogen bond O21-H···O19 2.30 Å | 0.001 |
| 3 | O1-C2-N3-C4 2°; C2-N3-C4-N5 175°; O1-C2-C9-N10 149°; C2-C9-N10-O11 -94°; C9-N10-O11-C12 134°; hydrogen bond N8-H···O1 2.07 Å; hydrogen bond O19-H···O21 2.19 Å | 0.066 |
| 4 | O1-C2-N3-C4 2°; C2-N3-C4-N5 -179°; O1-C2-C9-N10 -96°; C2-C9-N10-O11 57°; C9-N10-O11-C12 135°; hydrogen bond N8-H···O1 2.09 Å; hydrogen bond O21-H···O19 2.29 Å | 0.094 |
| 5 | O1-C2-N3-C4 4°; C2-N3-C4-N5 175°; O1-C2-C9-N10 117°; C2-C9-N10-O11 -149°; C9-N10-O11-C12 -160°; hydrogen bond N3-H···O19 1.79 Å; hydrogen bond N8-H···O1 2.08 Å; hydrogen bond O19-H···O22 2.18 Å | 0.127 |